# Enthalpies of isomers of C5H4F3NO, computed (isolated molecules, 298.15 K, ±0.009 eV)

| isomer | relative enthalpy (eV) |
| --- | --- |
| C#C/C=N\COC(F)(F)F | 0.067 |
| C#C/C=N/COC(F)(F)F | 0.000 |